# Reaction energies, calculated (gas phase, 298.15 K, from a machine-learned potential, ±0.03 eV)

| reaction | type | reaction enthalpy (eV) | Gibbs energy of reaction (eV) |
| --- | --- | --- | --- |
| NCC1CCOCC1 + chlorine (ClCl) -> NCC1CCOC(Cl)C1 + hydrogen chloride (Cl) | chlorination of a saturated carbon | -1.487 | -1.459 |
| NCC1CCOCC1 + methane (C) -> CC1CCOCC1 + methylamine (CN) | exchange of groups with methane | 0.279 | 0.203 |
| NCC1CCOCC1 + chlorine (ClCl) -> NCC1CCOCC1Cl + hydrogen chloride (Cl) | chlorination of a saturated carbon | -1.374 | -1.344 |
| CSc1cccc(C)c1 + chlorine (ClCl) -> CSc1cc(C)ccc1Cl + hydrogen chloride (Cl) | chlorination of the aromatic ring | -1.245 | -1.213 |
| CSc1cccc(C)c1 + nitric acid (O[N+](=O)[O-]) -> CSc1cc(C)cc([N+](=O)[O-])c1 + water (O) | nitration of the aromatic ring with nitric acid | -1.389 | -1.314 |
| CSc1cccc(C)c1 + chlorine (ClCl) -> CSc1cccc(CCl)c1 + hydrogen chloride (Cl) | chlorination of a saturated carbon | -1.213 | -1.152 |
| CSc1cccc(C)c1 + nitric acid (O[N+](=O)[O-]) -> CSc1cccc(C)c1[N+](=O)[O-] + water (O) | nitration of the aromatic ring with nitric acid | -1.165 | -1.084 |
| CN(C)C1(C)OCCO1 + chlorine (ClCl) -> CN(C)C1(CCl)OCCO1 + hydrogen chloride (Cl) | chlorination of a saturated carbon | -1.079 | -1.058 |
| CN(C)C1(C)OCCO1 + chlorine (ClCl) -> CN(CCl)C1(C)OCCO1 + hydrogen chloride (Cl) | chlorination of a saturated carbon | -1.457 | -1.438 |
| O=C(C=CCF)CBr + hydrogen bromide (Br) -> O=C(CBr)C(Br)CCF | addition of hydrogen bromide to the C=C bond | -0.668 | -0.180 |
| O=C(C=CCF)CBr + water (O) -> OC(O)(C=CCF)CBr | hydration of the carbonyl group | -0.251 | 0.263 |
| O=C(C=CCF)CBr + hydrogen ([H][H]) -> OC(C=CCF)CBr | hydrogenation of the C=O bond | -0.711 | -0.320 |
| O=C(C=CCF)CBr + hydrogen chloride (Cl) -> O=C(C=CCF)CCl + hydrogen bromide (Br) | exchange of bromine for chlorine | 0.118 | 0.108 |
| CCC(C)=CCN + hydrogen bromide (Br) -> CCC(C)(Br)CCN | addition of hydrogen bromide to the C=C bond | -0.793 | -0.277 |
| CCC(C)=CCN + water (O) -> CCC(C)C(O)CN | addition of water to the C=C bond | -0.513 | 0.024 |
| CCC(C)=CCN + hydrogen chloride (Cl) -> CCC(C)(Cl)CCN | addition of hydrogen chloride to the C=C bond | -0.732 | -0.219 |
| CCC(C)=CCN + methane (C) -> CC=C(C)CC + methylamine (CN) | exchange of groups with methane | 0.173 | 0.075 |
| N#CC1CN(O)CCO1 + water (O) -> NC(=O)C1CN(O)CCO1 | addition of water to the C≡N bond | -1.027 | -0.537 |
| N#CC1CN(O)CCO1 + methane (C) -> hydrogen cyanide (C#N) + CC1CN(O)CCO1 | exchange of groups with methane | 0.106 | 0.093 |
| N#CC1CN(O)CCO1 + chlorine (ClCl) -> N#CC1OCCN(O)C1Cl + hydrogen chloride (Cl) | chlorination of a saturated carbon | -1.252 | -1.221 |
| N#CC1CN(O)CCO1 + chlorine (ClCl) -> N#CC1CN(O)C(Cl)CO1 + hydrogen chloride (Cl) | chlorination of a saturated carbon | -1.306 | -1.280 |